Distorted molecules, calculated positions (Å) and forces (eV/Å, ±0.009). Atoms in the order of the SMILES, hydrogens last

N#CC[C@@H]1CC1=O

Energy above the relaxed shape: 1.410 eV

12
positions, forces
N -0.556 0.241 -3.057 0.031 -0.037 0.077
C -0.221 -0.259 -2.069 -0.058 0.054 -0.048
C 0.184 -0.865 -0.799 0.068 -0.080 -0.036
C -0.478 -0.180 0.374 0.324 0.113 0.442
C 0.095 1.191 0.874 0.099 -0.433 0.161
C 0.261 -0.047 1.640 3.131 -3.726 6.320
O 0.832 -0.711 2.775 -3.553 4.143 -7.117
H 1.269 -0.798 -0.716 -0.013 0.003 0.018
H -0.072 -1.924 -0.817 -0.001 0.014 0.018
H -1.554 -0.272 0.428 -0.022 -0.036 0.047
H 0.958 1.588 0.351 -0.003 -0.021 0.053
H -0.623 1.927 1.205 -0.003 0.006 0.065

C=C[C@@H]1CC[C@H](COC)C1=O

Energy above the relaxed shape: 0.443 eV

25
positions, forces
C 0.023 1.887 -2.704 -0.164 -0.004 -1.425
C -0.980 1.334 -2.043 -0.151 0.150 0.385
C -1.060 1.272 -0.551 0.230 -0.511 -0.944
C 0.199 1.579 0.227 -2.712 1.849 2.252
C -0.063 0.903 1.605 -0.449 1.096 0.643
C -0.854 -0.387 1.305 1.974 0.418 -0.528
C 0.080 -1.633 1.267 -1.488 0.985 0.154
O 1.092 -1.355 0.352 1.102 -0.664 0.035
C 1.910 -2.538 0.166 -1.622 1.531 -1.152
C -1.461 -0.100 -0.080 0.630 -0.793 1.424
O -2.141 -0.917 -0.623 -0.757 -0.369 -1.031
H 0.001 1.894 -3.803 0.069 0.007 0.572
H 0.862 2.357 -2.246 0.417 0.167 0.384
H -1.803 0.905 -2.590 -0.147 -0.138 -0.020
H -1.883 1.881 -0.209 -0.327 0.564 0.209
H 0.370 2.668 0.311 -0.066 -0.506 0.078
H 1.021 1.153 -0.167 2.643 -1.497 -1.659
H 0.889 0.764 2.137 -0.410 -0.183 -0.070
H -0.712 1.576 2.236 0.691 -0.543 -0.561
H -1.638 -0.556 2.003 -0.677 -0.232 0.585
H 0.473 -1.808 2.293 -0.171 -0.141 -0.551
H -0.542 -2.463 0.902 0.241 -0.188 0.310
H 2.656 -2.264 -0.545 0.589 0.132 -0.362
H 2.342 -2.845 1.075 0.463 -0.523 1.166
H 1.257 -3.273 -0.284 0.090 -0.608 0.106

C=C(C)c1cccc(Cc2ccco2)c1

Energy above the relaxed shape: 0.492 eV

29
positions, forces
C 1.648 -0.746 2.720 4.442 1.317 -0.684
C 0.384 -0.916 2.743 -4.647 0.023 -0.622
C -0.359 -1.331 3.977 -1.074 0.107 -0.904
C -0.477 -0.625 1.537 0.845 -0.349 -1.018
C -1.796 -0.180 1.642 0.770 -0.754 1.235
C -2.564 0.043 0.554 -0.728 0.397 -2.556
C -2.037 -0.116 -0.754 -1.390 0.603 0.134
C -0.731 -0.522 -0.896 0.626 -0.373 -0.713
C -0.090 -0.675 -2.248 -0.781 1.200 -0.646
C 0.660 0.574 -2.671 -1.179 -1.431 0.924
C 0.837 1.752 -2.050 1.102 0.701 -1.164
C 1.661 2.554 -2.952 -1.152 -2.267 0.047
C 1.849 1.747 -4.025 0.415 0.418 -0.475
O 1.245 0.516 -3.884 0.571 1.208 -0.035
C 0.025 -0.817 0.216 -0.490 0.588 2.218
H 2.180 -0.291 1.859 -0.485 -0.570 0.534
H 2.263 -0.890 3.593 0.027 -0.199 0.142
H 0.322 -1.585 4.730 0.976 -0.550 1.138
H -1.008 -2.187 3.744 0.129 0.230 0.238
H -0.986 -0.527 4.384 0.088 -0.142 -0.298
H -2.255 -0.118 2.602 -0.136 0.248 0.581
H -3.592 0.368 0.654 0.049 -0.056 0.092
H -2.663 0.095 -1.658 0.618 -0.221 0.997
H 0.586 -1.500 -2.271 0.444 -0.686 0.027
H -0.887 -0.860 -2.988 0.358 -0.044 0.109
H 0.494 2.038 -1.100 -0.428 0.135 0.921
H 2.002 3.531 -2.808 0.437 1.079 0.063
H 2.376 1.939 -4.945 -0.080 -0.287 0.004
H 1.031 -1.146 0.129 0.676 -0.326 -0.287

C[Si](C)(C)[C@@H](CF)c1ccccc1

Energy above the relaxed shape: 2.916 eV

30
positions, forces
C 1.509 0.548 1.602 2.075 -2.696 0.823
Si 0.005 -0.535 1.445 0.139 -0.799 2.698
C 0.568 -2.335 1.159 -5.030 1.060 -5.928
C -1.090 -0.514 3.145 9.624 -0.709 -1.237
C -1.077 0.120 0.134 0.320 -1.462 -2.909
C -1.872 1.291 0.498 -0.240 0.396 2.251
F -1.070 2.272 1.129 -0.268 -0.154 -0.084
C -0.363 0.204 -1.251 0.055 2.882 3.171
C -0.274 -0.847 -2.113 2.295 3.635 -1.911
C 0.432 -0.683 -3.291 1.154 2.180 -0.048
C 1.118 0.543 -3.618 -2.365 -1.874 3.699
C 1.084 1.552 -2.672 -2.358 -1.337 1.303
C 0.287 1.435 -1.472 1.508 -2.015 -3.493
H 1.278 1.502 1.971 -0.196 1.475 0.060
H 2.155 0.520 0.691 -0.670 0.410 0.600
H 2.177 0.055 2.424 -1.070 0.751 -1.255
H 1.174 -2.714 1.838 2.695 -1.799 3.150
H 1.054 -2.347 0.108 -0.438 -0.091 1.657
H -0.422 -3.036 0.975 2.420 1.574 0.757
H -0.332 -0.984 3.894 -0.971 0.927 -1.006
H -1.210 0.422 3.407 -1.646 4.408 1.433
H -1.720 -1.209 3.062 -5.999 -4.606 -0.552
H -1.795 -0.655 -0.060 -0.767 -0.702 0.266
H -2.296 1.754 -0.339 -0.764 0.775 -1.221
H -2.658 1.001 1.233 0.511 0.373 -0.490
H -0.755 -1.679 -1.931 -2.274 -4.259 0.957
H 0.549 -1.475 -3.956 -0.081 -1.278 -1.020
H 1.678 0.606 -4.459 1.485 0.238 -2.473
H 1.505 2.467 -2.878 1.177 1.871 -0.348
H 0.302 2.254 -0.825 -0.320 0.828 1.150